**Isomers of C7H7F3N4O2S (computed, gas phase, 298.15 K, ±0.012 eV)**

| isomer | ΔH relative to the lowest isomer listed (eV) |
| --- | --- |
| CC(=O)N[C@H]1c2n[nH]nc2S[C@@]1(O)C(F)(F)F | 0.000 |
| CC(=O)N[C@H]1c2n[nH]nc2S[C@]1(O)C(F)(F)F | 0.035 |